**Enthalpies of homolysis, computed (gas phase, 298.15 K, from a machine-learned potential, ±0.5 kcal/mol)**

NCCNS(=O)(=O)CC1CC1:

bond	radicals formed	enthalpy of homolysis (kcal/mol)
C-S	NCCN[S](=O)=O + [CH2]C1CC1	71.7
N-S	[NH]CCN + O=[S](=O)CC1CC1	75.3
C-C	[CH2]N + [CH2]NS(=O)(=O)CC1CC1	80.6
C-N	amino radical, [NH2] + [CH2]CNS(=O)(=O)CC1CC1	88.2
C-N	[CH2]CN + [NH]S(=O)(=O)CC1CC1	91.0
C-H	N[CH]CNS(=O)(=O)CC1CC1 + hydrogen atom, [H]	93.3
C-H	NC[CH]NS(=O)(=O)CC1CC1 + hydrogen atom, [H]	94.0
C-H	NCCNS(=O)(=O)[CH]C1CC1 + hydrogen atom, [H]	97.9
N-H	[NH]CCNS(=O)(=O)CC1CC1 + hydrogen atom, [H]	100.7
N-H	NCC[N]S(=O)(=O)CC1CC1 + hydrogen atom, [H]	101.2
C-C	[CH2]S(=O)(=O)NCCN + [CH]1CC1	101.5
C-H	NCCNS(=O)(=O)C[C]1CC1 + hydrogen atom, [H]	107.3
C-H	NCCNS(=O)(=O)CC1[CH]C1 + hydrogen atom, [H]	109.0

NCCNS(=O)(=O)CC=O:

bond	radicals formed	enthalpy of homolysis (kcal/mol)
C-S	NCCN[S](=O)=O + [CH2]C=O	65.1
N-S	[NH]CCN + O=CC[S](=O)=O	78.4
C-C	[CH2]N + [CH2]NS(=O)(=O)CC=O	81.1
C-C	[CH2]S(=O)(=O)NCCN + formyl radical, [CH]=O	84.0
C-N	amino radical, [NH2] + [CH2]CNS(=O)(=O)CC=O	88.8
C-H	NCCNS(=O)(=O)C[C]=O + hydrogen atom, [H]	91.1
C-H	N[CH]CNS(=O)(=O)CC=O + hydrogen atom, [H]	92.2
C-N	[CH2]CN + [NH]S(=O)(=O)CC=O	93.5
C-H	NC[CH]NS(=O)(=O)CC=O + hydrogen atom, [H]	93.6
C-H	NCCNS(=O)(=O)[CH]C=O + hydrogen atom, [H]	96.0
N-H	[NH]CCNS(=O)(=O)CC=O + hydrogen atom, [H]	101.0
N-H	NCC[N]S(=O)(=O)CC=O + hydrogen atom, [H]	103.2

NCCNS(=O)(=O)CCN:

bond	radicals formed	enthalpy of homolysis (kcal/mol)
C-S	NCCN[S](=O)=O + [CH2]CN	74.9
N-S	[NH]CCN + NCC[S](=O)=O	75.4
C-C	[CH2]N + [CH2]NS(=O)(=O)CCN	78.4
C-C	[CH2]S(=O)(=O)NCCN + [CH2]N	85.5
C-N	[CH2]CS(=O)(=O)NCCN + amino radical, [NH2]	86.3
C-N	amino radical, [NH2] + [CH2]CNS(=O)(=O)CCN	88.2
C-H	N[CH]CS(=O)(=O)NCCN + hydrogen atom, [H]	90.1
C-N	[CH2]CN + [NH]S(=O)(=O)CCN	91.1
C-H	N[CH]CNS(=O)(=O)CCN + hydrogen atom, [H]	93.2
C-H	NC[CH]NS(=O)(=O)CCN + hydrogen atom, [H]	94.4
N-H	[NH]CCNS(=O)(=O)CCN + hydrogen atom, [H]	100.9
N-H	[NH]CCS(=O)(=O)NCCN + hydrogen atom, [H]	101.3
C-H	NC[CH]S(=O)(=O)NCCN + hydrogen atom, [H]	101.4
N-H	NCC[N]S(=O)(=O)CCN + hydrogen atom, [H]	101.8

NCCNS(=O)(=O)CCO:

bond	radicals formed	enthalpy of homolysis (kcal/mol)
C-S	NCCN[S](=O)=O + [CH2]CO	75.8
N-S	[NH]CCN + O=[S](=O)CCO	76.0
C-C	[CH2]N + [CH2]NS(=O)(=O)CCO	80.5
C-N	amino radical, [NH2] + [CH2]CNS(=O)(=O)CCO	88.2
C-C	[CH2]S(=O)(=O)NCCN + [CH2]O	90.7
C-N	[CH2]CN + [NH]S(=O)(=O)CCO	91.3
C-H	NCCNS(=O)(=O)C[CH]O + hydrogen atom, [H]	92.7
C-H	N[CH]CNS(=O)(=O)CCO + hydrogen atom, [H]	93.1
C-H	NC[CH]NS(=O)(=O)CCO + hydrogen atom, [H]	93.6
C-O	[CH2]CS(=O)(=O)NCCN + hydroxyl radical, [OH]	95.8
N-H	[NH]CCNS(=O)(=O)CCO + hydrogen atom, [H]	100.4
C-H	NCCNS(=O)(=O)[CH]CO + hydrogen atom, [H]	101.5
N-H	NCC[N]S(=O)(=O)CCO + hydrogen atom, [H]	102.3
O-H	NCCNS(=O)(=O)CC[O] + hydrogen atom, [H]	107.5

NCCNS(=O)(=O)CCc1ccccc1:

bond	radicals formed	enthalpy of homolysis (kcal/mol)
C-S	NCCN[S](=O)=O + [CH2]Cc1ccccc1	74.7
N-S	[NH]CCN + O=[S](=O)CCc1ccccc1	75.0
C-C	[CH2]N + [CH2]NS(=O)(=O)CCc1ccccc1	77.8
C-C	[CH2]S(=O)(=O)NCCN + benzyl radical, [CH2]c1ccccc1	80.2
C-N	amino radical, [NH2] + [CH2]CNS(=O)(=O)CCc1ccccc1	86.2
C-H	NCCNS(=O)(=O)C[CH]c1ccccc1 + hydrogen atom, [H]	88.1
C-N	[CH2]CN + [NH]S(=O)(=O)CCc1ccccc1	90.9
C-H	N[CH]CNS(=O)(=O)CCc1ccccc1 + hydrogen atom, [H]	92.7
C-H	NC[CH]NS(=O)(=O)CCc1ccccc1 + hydrogen atom, [H]	94.5
C-H	NCCNS(=O)(=O)[CH]Cc1ccccc1 + hydrogen atom, [H]	98.5
N-H	NCC[N]S(=O)(=O)CCc1ccccc1 + hydrogen atom, [H]	100.1
N-H	[NH]CCNS(=O)(=O)CCc1ccccc1 + hydrogen atom, [H]	100.8
C-C	[CH2]CS(=O)(=O)NCCN + phenyl radical, [c]1ccccc1	103.0
C-H	NCCNS(=O)(=O)CCc1[c]cccc1 + hydrogen atom, [H]	112.2
C-H	NCCNS(=O)(=O)CCc1c[c]ccc1 + hydrogen atom, [H]	112.6
C-H	NCCNS(=O)(=O)CCc1cc[c]cc1 + hydrogen atom, [H]	112.6

NCCNS(=O)(=O)CN:

bond	radicals formed	enthalpy of homolysis (kcal/mol)
C-S	NCCN[S](=O)=O + [CH2]N	67.9
N-S	[NH]CCN + NC[S](=O)=O	73.1
C-C	[CH2]N + [CH2]NS(=O)(=O)CN	79.7
C-N	amino radical, [NH2] + [CH2]CNS(=O)(=O)CN	87.6
C-N	[CH2]S(=O)(=O)NCCN + amino radical, [NH2]	89.2
C-N	[CH2]CN + [NH]S(=O)(=O)CN	90.5
C-H	N[CH]S(=O)(=O)NCCN + hydrogen atom, [H]	91.9
C-H	N[CH]CNS(=O)(=O)CN + hydrogen atom, [H]	92.7
C-H	NC[CH]NS(=O)(=O)CN + hydrogen atom, [H]	94.4
N-H	NCC[N]S(=O)(=O)CN + hydrogen atom, [H]	100.3
N-H	[NH]CCNS(=O)(=O)CN + hydrogen atom, [H]	100.8
N-H	[NH]CS(=O)(=O)NCCN + hydrogen atom, [H]	102.4

NCCNS(=O)(=O)CO:

bond	radicals formed	enthalpy of homolysis (kcal/mol)
C-S	NCCN[S](=O)=O + [CH2]O	71.4
N-S	[NH]CCN + O=[S](=O)CO	76.5
C-C	[CH2]N + [CH2]NS(=O)(=O)CO	80.9
C-N	amino radical, [NH2] + [CH2]CNS(=O)(=O)CO	89.1
C-H	NCCNS(=O)(=O)[CH]O + hydrogen atom, [H]	92.3
C-H	N[CH]CNS(=O)(=O)CO + hydrogen atom, [H]	92.6
C-N	[CH2]CN + [NH]S(=O)(=O)CO	93.9
C-H	NC[CH]NS(=O)(=O)CO + hydrogen atom, [H]	94.0
C-O	[CH2]S(=O)(=O)NCCN + hydroxyl radical, [OH]	97.0
N-H	[NH]CCNS(=O)(=O)CO + hydrogen atom, [H]	101.1
N-H	NCC[N]S(=O)(=O)CO + hydrogen atom, [H]	104.0
O-H	NCCNS(=O)(=O)C[O] + hydrogen atom, [H]	108.3

NCCNS(=O)(=O)CS:

bond	radicals formed	enthalpy of homolysis (kcal/mol)
C-S	NCCN[S](=O)=O + [CH2]S	67.3
C-S	[CH2]S(=O)(=O)NCCN + sulfanyl radical, [SH]	76.6
N-S	[NH]CCN + O=[S](=O)CS	77.2
C-C	[CH2]N + [CH2]NS(=O)(=O)CS	80.0
S-H	NCCNS(=O)(=O)C[S] + hydrogen atom, [H]	88.9
C-N	amino radical, [NH2] + [CH2]CNS(=O)(=O)CS	89.0
C-H	N[CH]CNS(=O)(=O)CS + hydrogen atom, [H]	92.4
C-N	[CH2]CN + [NH]S(=O)(=O)CS	93.1
C-H	NCCNS(=O)(=O)[CH]S + hydrogen atom, [H]	93.5
C-H	NC[CH]NS(=O)(=O)CS + hydrogen atom, [H]	94.6
N-H	[NH]CCNS(=O)(=O)CS + hydrogen atom, [H]	100.6
N-H	NCC[N]S(=O)(=O)CS + hydrogen atom, [H]	103.0